Computed reaction enthalpies from bond strengths (gas phase, 298.15 K, bond dissociation enthalpies in kJ/mol, from a machine-learned potential, ±2 kJ/mol)

[N-]=[N+]=Cc1ncccc1C=O + chlorine, ClCl → hydrogen chloride, Cl + [N-]=[N+]=Cc1ncc(Cl)cc1C=O; broken H-C in [N-]=[N+]=Cc1ncccc1C=O 479.7, Cl-Cl in chlorine, ClCl 242.0; formed H-Cl in hydrogen chloride, Cl 431.1, C-Cl in [N-]=[N+]=Cc1ncc(Cl)cc1C=O 405.8; ΔH 721.7 - 836.9 = -115.2 kJ/mol

OCCCCCc1ccc(C(F)(F)F)cc1 + hydrogen sulfide, S → OCCS + CCCc1ccc(C(F)(F)F)cc1; broken C-C in OCCCCCc1ccc(C(F)(F)F)cc1 373.7, S-H in hydrogen sulfide, S 380.5; formed C-S in OCCS 320.0, C-H in CCCc1ccc(C(F)(F)F)cc1 425.2; ΔH 754.2 - 745.2 = 9.0 kJ/mol

CS(=O)(=O)c1cc(Cl)cc(CO)c1 + hydrogen fluoride, F → CS(=O)(=O)c1cc(F)cc(Cl)c1 + methanol, CO; broken C-C in CS(=O)(=O)c1cc(Cl)cc(CO)c1 418.0, F-H in hydrogen fluoride, F 570.3; formed C-F in CS(=O)(=O)c1cc(F)cc(Cl)c1 525.3, C-H in methanol, CO 401.6; ΔH 988.3 - 926.9 = 61.4 kJ/mol

CC(=O)ON1CCOC(S)C1 + methane, C → acetone, CC(C)=O + ON1CCOC(S)C1; broken C-O in CC(=O)ON1CCOC(S)C1 280.5, C-H in methane, C 438.0; formed C-C in acetone, CC(C)=O 352.2, O-H in ON1CCOC(S)C1 319.1; ΔH 718.5 - 671.3 = 47.2 kJ/mol